Bonds broken and formed, calculated (isolated molecules, 298.15 K, bond dissociation enthalpies in kcal/mol, ±0.5 kcal/mol)

CC(C)(Br)C[N+](=O)[O-] + hydrogen bromide, Br → CC(C)(Br)CBr + O=[NH+][O-]; broken C-N in CC(C)(Br)C[N+](=O)[O-] 57.4, Br-H in hydrogen bromide, Br 87.2; formed C-Br in CC(C)(Br)CBr 69.0, N-H in O=[NH+][O-] 70.4; ΔH 144.6 - 139.4 = 5.2 kcal/mol

CC(C)(C#N)CC=O + chloromethane, CCl → ethane, CC + CC(Cl)(C#N)CC=O; broken C-C in CC(C)(C#N)CC=O 79.8, C-Cl in chloromethane, CCl 83.6; formed C-C in ethane, CC 90.0, C-Cl in CC(Cl)(C#N)CC=O 69.9; ΔH 163.4 - 159.9 = 3.5 kcal/mol